# Geometry of C=C=Cc1ccc(C(F)(F)F)cc1, C10H7F3 (calculated, isolated molecules, Å, at the energy minimum)

Rotational constants (GHz): 2.344, 0.357, 0.328

20
C=C=Cc1ccc(C(F)(F)F)cc1 C10H7F3
H -1.186 -1.396 1.834
H 1.444 -0.040 -1.257
H -2.384 0.762 1.766
C -1.551 0.583 1.102
C -0.067 1.345 -0.639
C 0.604 0.135 -0.599
F -1.120 3.878 -0.243
C 1.930 -2.500 -0.385
H 0.247 2.118 -1.325
C -0.874 -0.629 1.138
C -1.902 2.861 0.136
H 2.807 -3.311 -2.088
C 0.208 -0.869 0.291
C 0.902 -2.163 0.360
F -2.450 3.193 1.310
C -1.145 1.570 0.214
F -2.906 2.794 -0.753
H 0.530 -2.882 1.081
H 3.963 -2.624 -0.810
C 2.950 -2.825 -1.132